Bond dissociation enthalpies, computed (gas phase, 298.15 K, ±2 kJ/mol)

**N#Cc1ccc(-c2cccnc2Cl)cc1**

bond	radicals formed	bond dissociation enthalpy (kJ/mol)
C-C	[C]#N + Clc1ncccc1-c1cc[c]cc1	559
C-C	N#Cc1cc[c]cc1 + Clc1[c]cccn1	494
C-Cl	N#Cc1ccc(-c2[c]nccc2)cc1 + [Cl] (chlorine atom)	378
C-H	N#Cc1[c]cc(-c2cccnc2Cl)cc1 + [H] (hydrogen atom)	480
C-H	N#Cc1c[c]c(-c2cccnc2Cl)cc1 + [H] (hydrogen atom)	475
C-H	N#Cc1ccc(-c2[c]ccnc2Cl)cc1 + [H] (hydrogen atom)	472
C-H	N#Cc1ccc(-c2c[c]cnc2Cl)cc1 + [H] (hydrogen atom)	478
C-H	N#Cc1ccc(-c2cc[c]nc2Cl)cc1 + [H] (hydrogen atom)	454

**NCc1cccc(C=CC[N+](=O)[O-])c1**

bond	radicals formed	bond dissociation enthalpy (kJ/mol)
C-N	[NH2] (amino radical) + [CH2]c1cccc(C=CC[N+](=O)[O-])c1	307
C-C	[CH2]N + O=[N+]([O-])CC=Cc1c[c]ccc1	400
C-C	NCc1c[c]ccc1 + [CH]=CC[N+](=O)[O-]	492
C-C	[CH]=Cc1cccc(CN)c1 + [CH2][N+](=O)[O-]	427
N-H	[NH]Cc1cccc(C=CC[N+](=O)[O-])c1 + [H] (hydrogen atom)	418
C-H	N[CH]c1cccc(C=CC[N+](=O)[O-])c1 + [H] (hydrogen atom)	335
C-H	NCc1[c]ccc(C=CC[N+](=O)[O-])c1 + [H] (hydrogen atom)	472
C-H	NCc1c[c]cc(C=CC[N+](=O)[O-])c1 + [H] (hydrogen atom)	472
C-H	NCc1cc[c]c(C=CC[N+](=O)[O-])c1 + [H] (hydrogen atom)	470
C-H	NCc1cccc([C]=CC[N+](=O)[O-])c1 + [H] (hydrogen atom)	437
C-H	NCc1cccc(C=[C]C[N+](=O)[O-])c1 + [H] (hydrogen atom)	465
C-H	NCc1cccc(C=C[CH][N+](=O)[O-])c1 + [H] (hydrogen atom)	330
C-H	NCc1[c]c(C=CC[N+](=O)[O-])ccc1 + [H] (hydrogen atom)	469
C-N	[CH2]C=Cc1cccc(CN)c1 + O=[N+][O-]	175

**C#Cc1cccc(CCNC(C)=O)c1**

bond	radicals formed	bond dissociation enthalpy (kJ/mol)
C-C	[C]#C + CC(=O)NCCc1c[c]ccc1	585
C-C	C#Cc1c[c]ccc1 + [CH2]CNC(C)=O	440
C-C	C#Cc1cccc([CH2])c1 + [CH2]NC(C)=O	305
C-N	C#Cc1cccc(C[CH2])c1 + CC([NH])=O	408
C-N	C#Cc1cccc(CC[NH])c1 + C[C]=O (acetyl radical)	408
C-C	C#Cc1cccc(CCN[C]=O)c1 + [CH3] (methyl radical)	371
C-H	[C]#Cc1cccc(CCNC(C)=O)c1 + [H] (hydrogen atom)	548
C-H	C#Cc1[c]ccc(CCNC(C)=O)c1 + [H] (hydrogen atom)	478
C-H	C#Cc1c[c]cc(CCNC(C)=O)c1 + [H] (hydrogen atom)	472
C-H	C#Cc1cc[c]c(CCNC(C)=O)c1 + [H] (hydrogen atom)	472
C-H	C#Cc1cccc([CH]CNC(C)=O)c1 + [H] (hydrogen atom)	380
C-H	C#Cc1cccc(C[CH]NC(C)=O)c1 + [H] (hydrogen atom)	399
N-H	C#Cc1cccc(CC[N]C(C)=O)c1 + [H] (hydrogen atom)	450
C-H	C#Cc1cccc(CCNC([CH2])=O)c1 + [H] (hydrogen atom)	412
C-H	C#Cc1[c]c(CCNC(C)=O)ccc1 + [H] (hydrogen atom)	476

**[SiH3]C1C=CC=C1**

bond	radicals formed	bond dissociation enthalpy (kJ/mol)
C-Si	[SiH3] + [CH]1C=CC=C1	301
Si-H	[SiH2]C1C=CC=C1 + [H] (hydrogen atom)	384
C-H	[SiH3][C]1C=CC=C1 + [H] (hydrogen atom)	353
C-H	[SiH3]C1[C]=CC=C1 + [H] (hydrogen atom)	487
C-H	[SiH3]C1C=[C]C=C1 + [H] (hydrogen atom)	485